Computed proton affinities (gas phase, 298.15 K, ±1.9 kJ/mol):

FC(F)(F)OC1C=N1:

{"ion_formed": "FC(F)(F)OC1C=[NH+]1", "atom": "N", "proton_affinity_kj_per_mol": 768}
{"ion_formed": "FC(F)(F)[OH+]C1C=N1", "atom": "O", "proton_affinity_kj_per_mol": 674}

CC(C)CC(=O)CCl:

{"ion_formed": "CC(C)CC(=[OH+])CCl", "atom": "O", "proton_affinity_kj_per_mol": 825}

CC#CCC(=O)NC:

{"ion_formed": "CC#CCC(=[OH+])NC", "atom": "O", "proton_affinity_kj_per_mol": 903}

c1noc2c1CCCC2:

{"ion_formed": "c1[nH+]oc2c1CCCC2", "atom": "N", "proton_affinity_kj_per_mol": 892}

C=CCCC(=O)C(=O)O:

{"ion_formed": "C=CCCC(=[OH+])C(=O)O", "atom": "O", "proton_affinity_kj_per_mol": 787}
{"ion_formed": "C=CCCC(=O)C(O)=[OH+]", "atom": "O", "proton_affinity_kj_per_mol": 785}
{"ion_formed": "C=CCCC(=O)C(=O)[OH2+]", "atom": "O", "proton_affinity_kj_per_mol": 712}